Enthalpies of homolysis of CN(C)c1ncco1, calculated (isolated molecules, 298.15 K, ±0.5 kcal/mol)

bond: radicals formed; enthalpy of homolysis (kcal/mol)
- C-H: CN(C)c1nc[c]o1 + hydrogen atom, [H]; 121.5
- C-H: CN(C)c1n[c]co1 + hydrogen atom, [H]; 118.5
- C-N: C[N]C + [c]1ncco1; 107.9
- C-H: [CH2]N(C)c1ncco1 + hydrogen atom, [H]; 93.4
- C-N: methyl radical, [CH3] + C[N]c1ncco1; 70.0